Calculated positions (Å), molecules relaxed and distorted. Atoms in the order of the SMILES, hydrogens last

## C#C[C@@H](C=C)NC=C

1.56 eV higher:
C1: at (-0.70, 2.06, 0.93)
C2: at (-0.37, 1.12, 0.30)
C3: at (-0.01, 0.00, -0.48)
C4: at (0.91, 0.30, -1.67)
C5: at (1.46, 1.42, -1.91)
N6: at (0.53, -1.06, 0.35)
C7: at (-0.30, -1.74, 1.20)
C8: at (-1.63, -1.64, 1.44)
H9: at (-0.87, 3.10, 1.59)
H10: at (-0.97, -0.40, -0.97)
H11: at (1.13, -0.65, -2.29)
H12: at (2.16, 1.58, -2.72)
H13: at (1.25, 2.30, -1.27)
H14: at (1.39, -0.87, 0.60)
H15: at (0.28, -2.34, 1.90)
H16: at (-2.16, -0.83, 0.80)
H17: at (-2.09, -2.15, 2.11)

Relaxed:
C1: at (-0.66, 2.14, 0.95)
C2: at (-0.40, 1.17, 0.29)
C3: at (-0.05, -0.02, -0.51)
C4: at (0.90, 0.28, -1.63)
C5: at (1.46, 1.46, -1.88)
N6: at (0.51, -1.10, 0.29)
C7: at (-0.27, -1.73, 1.25)
C8: at (-1.59, -1.61, 1.41)
H9: at (-0.90, 2.98, 1.55)
H10: at (-0.97, -0.42, -0.94)
H11: at (1.13, -0.58, -2.25)
H12: at (2.14, 1.59, -2.71)
H13: at (1.23, 2.32, -1.27)
H14: at (1.46, -0.90, 0.59)
H15: at (0.30, -2.41, 1.87)
H16: at (-2.20, -0.93, 0.84)
H17: at (-2.09, -2.23, 2.15)

## N#CCC1=CCC1

Relaxed:
N1: at (2.76, 0.52, -1.94)
C2: at (2.14, 0.76, -0.99)
C3: at (1.34, 1.03, 0.21)
C4: at (0.05, 0.27, 0.19)
C5: at (-1.23, 0.63, 0.29)
C6: at (-1.75, -0.79, 0.17)
C7: at (-0.24, -1.20, 0.04)
H8: at (1.94, 0.74, 1.08)
H9: at (1.16, 2.10, 0.27)
H10: at (-1.73, 1.59, 0.41)
H11: at (-2.25, -1.18, 1.05)
H12: at (-2.35, -0.99, -0.72)
H13: at (0.03, -1.64, -0.92)
H14: at (0.12, -1.84, 0.85)

2.08 eV higher:
N1: at (2.82, 0.47, -1.89)
C2: at (2.04, 0.78, -1.01)
C3: at (1.23, 0.98, 0.10)
C4: at (-0.03, 0.16, 0.09)
C5: at (-1.35, 0.61, 0.17)
C6: at (-1.80, -0.75, 0.22)
C7: at (-0.19, -1.26, 0.05)
H8: at (1.97, 0.66, 1.13)
H9: at (1.19, 2.05, 0.16)
H10: at (-1.68, 1.53, 0.38)
H11: at (-2.28, -1.17, 1.00)
H12: at (-2.27, -1.04, -0.69)
H13: at (-0.02, -1.79, -0.88)
H14: at (0.08, -1.92, 0.79)

## O=[N+]([O-])c1ccno1

1.53 eV higher:
O1: at (2.67, -0.71, -0.01)
N2: at (1.64, -0.74, -0.56)
O3: at (1.32, -1.34, -1.74)
C4: at (0.54, -0.05, 0.02)
C5: at (-0.83, -0.11, -0.49)
C6: at (-1.47, 0.77, 0.68)
N7: at (-0.61, 1.17, 1.52)
O8: at (0.61, 0.61, 1.18)
H9: at (-1.25, -0.48, -1.34)
H10: at (-2.53, 0.99, 0.79)

Relaxed:
O1: at (2.64, -0.66, -0.02)
N2: at (1.58, -0.75, -0.60)
O3: at (1.36, -1.32, -1.66)
C4: at (0.43, -0.10, 0.00)
C5: at (-0.85, -0.05, -0.42)
C6: at (-1.45, 0.72, 0.61)
N7: at (-0.59, 1.08, 1.53)
O8: at (0.63, 0.55, 1.14)
H9: at (-1.28, -0.49, -1.30)
H10: at (-2.48, 1.03, 0.71)

## CC(=O)CCCCCC#N

0.59 eV higher:
C1: at (-0.89, -0.31, 3.07)
C2: at (0.00, 0.07, 1.85)
O3: at (0.06, 1.24, 1.55)
C4: at (0.78, -1.00, 1.12)
C5: at (1.33, -0.60, -0.24)
C6: at (0.34, -0.79, -1.39)
C7: at (-0.89, 0.11, -1.37)
C8: at (-0.57, 1.60, -1.52)
C9: at (0.17, 1.86, -2.76)
N10: at (0.77, 2.04, -3.73)
H11: at (-1.71, -0.96, 2.61)
H12: at (-1.21, 0.44, 3.58)
H13: at (-0.29, -1.09, 3.64)
H14: at (0.17, -1.90, 1.05)
H15: at (1.60, -1.26, 1.80)
H16: at (1.67, 0.44, -0.19)
H17: at (2.22, -1.20, -0.45)
H18: at (0.87, -0.64, -2.33)
H19: at (0.01, -1.83, -1.39)
H20: at (-1.56, -0.20, -2.17)
H21: at (-1.44, -0.02, -0.44)
H22: at (-1.49, 2.18, -1.55)
H23: at (0.02, 1.95, -0.68)

Relaxed:
C1: at (-0.85, -0.41, 3.00)
C2: at (0.00, 0.07, 1.85)
O3: at (0.06, 1.24, 1.55)
C4: at (0.78, -1.00, 1.12)
C5: at (1.33, -0.60, -0.24)
C6: at (0.34, -0.79, -1.39)
C7: at (-0.89, 0.11, -1.37)
C8: at (-0.57, 1.60, -1.52)
C9: at (0.17, 1.86, -2.76)
N10: at (0.77, 2.04, -3.73)
H11: at (-1.71, -0.96, 2.61)
H12: at (-1.21, 0.44, 3.58)
H13: at (-0.29, -1.09, 3.64)
H14: at (0.17, -1.90, 1.05)
H15: at (1.60, -1.26, 1.80)
H16: at (1.67, 0.44, -0.19)
H17: at (2.22, -1.20, -0.45)
H18: at (0.87, -0.64, -2.33)
H19: at (0.01, -1.83, -1.39)
H20: at (-1.56, -0.20, -2.17)
H21: at (-1.44, -0.02, -0.44)
H22: at (-1.49, 2.18, -1.55)
H23: at (0.02, 1.95, -0.68)

## CS(=O)(=O)/C=C\[C@@H]1C[C@@H]1OC(F)(F)F

Relaxed:
C1: at (0.72, 2.68, -1.07)
S2: at (2.04, 1.51, -0.93)
O3: at (3.01, 1.81, -1.93)
O4: at (2.42, 1.46, 0.46)
C5: at (1.27, 0.00, -1.40)
C6: at (0.64, -0.85, -0.59)
C7: at (0.46, -0.75, 0.87)
C8: at (0.32, -2.06, 1.64)
C9: at (-0.85, -1.18, 1.47)
O10: at (-1.87, -1.69, 0.63)
C11: at (-2.75, -0.77, 0.20)
F12: at (-2.18, 0.21, -0.50)
F13: at (-3.63, -1.38, -0.57)
F14: at (-3.40, -0.18, 1.21)
H15: at (0.36, 2.68, -2.10)
H16: at (1.15, 3.65, -0.82)
H17: at (-0.07, 2.42, -0.37)
H18: at (1.33, -0.18, -2.47)
H19: at (0.19, -1.72, -1.06)
H20: at (0.97, 0.06, 1.36)
H21: at (0.78, -2.13, 2.61)
H22: at (0.32, -2.96, 1.04)
H23: at (-1.23, -0.62, 2.32)

1.41 eV higher:
C1: at (0.66, 2.71, -1.08)
S2: at (2.04, 1.50, -0.96)
O3: at (3.03, 1.79, -1.92)
O4: at (2.36, 1.47, 0.48)
C5: at (1.27, 0.08, -1.45)
C6: at (0.62, -0.81, -0.62)
C7: at (0.47, -0.70, 0.95)
C8: at (0.32, -2.05, 1.65)
C9: at (-0.88, -1.19, 1.42)
O10: at (-1.93, -1.64, 0.65)
C11: at (-2.76, -0.83, 0.16)
F12: at (-2.22, 0.21, -0.50)
F13: at (-3.60, -1.38, -0.65)
F14: at (-3.40, -0.13, 1.17)
H15: at (0.39, 2.62, -2.10)
H16: at (1.20, 3.64, -0.79)
H17: at (-0.05, 2.42, -0.40)
H18: at (1.26, -0.20, -2.50)
H19: at (0.23, -1.68, -1.07)
H20: at (0.96, 0.02, 1.36)
H21: at (0.72, -2.14, 2.67)
H22: at (0.31, -2.94, 1.08)
H23: at (-1.21, -0.66, 2.34)

## N[C@@H]1CCC=C[C@@H]1Cl

Relaxed:
N1: at (1.32, 1.41, 1.37)
C2: at (0.39, 0.80, 0.43)
C3: at (-0.58, -0.22, 1.00)
C4: at (-1.63, -0.60, -0.04)
C5: at (-1.00, -0.87, -1.38)
C6: at (0.25, -0.52, -1.69)
C7: at (1.15, 0.19, -0.74)
Cl8: at (2.41, -0.97, -0.15)
H9: at (0.81, 1.83, 2.13)
H10: at (1.92, 0.69, 1.76)
H11: at (-0.20, 1.62, -0.01)
H12: at (-1.07, 0.20, 1.89)
H13: at (-0.02, -1.10, 1.32)
H14: at (-2.18, -1.48, 0.28)
H15: at (-2.36, 0.20, -0.15)
H16: at (-1.60, -1.37, -2.12)
H17: at (0.66, -0.77, -2.66)
H18: at (1.73, 0.97, -1.24)

0.62 eV higher:
N1: at (1.32, 1.41, 1.37)
C2: at (0.39, 0.80, 0.43)
C3: at (-0.58, -0.22, 1.00)
C4: at (-1.63, -0.60, -0.04)
C5: at (-1.00, -0.87, -1.38)
C6: at (0.25, -0.52, -1.69)
C7: at (1.15, 0.19, -0.74)
Cl8: at (2.26, -0.83, -0.22)
H9: at (0.81, 1.83, 2.13)
H10: at (1.92, 0.69, 1.76)
H11: at (-0.20, 1.62, -0.01)
H12: at (-1.07, 0.20, 1.89)
H13: at (-0.02, -1.10, 1.32)
H14: at (-2.18, -1.48, 0.28)
H15: at (-2.36, 0.20, -0.15)
H16: at (-1.60, -1.37, -2.12)
H17: at (0.66, -0.77, -2.66)
H18: at (1.73, 0.97, -1.24)